**Calculated proton affinities (isolated molecules, 298.15 K, ±0.5 kcal/mol)**

CC(C)C(C)(C)CS(C)(=O)=O

ion formed: atom, proton affinity (kcal/mol)
- CC(C)C(C)(C)CS(C)(=O)=[OH+]: O, 199.0

CC(C)CC(C)(C)C(=O)O

- CC(C)CC(C)(C)C(O)=[OH+]: O, 198.5

CC(C)CC(C)(C)C(N)=O

- CC(C)CC(C)(C)C(N)=[OH+]: O, 215.6

CC(C)CC(C)(C)C=O

- CC(C)CC(C)(C)C=[OH+]: O, 195.0

CC(C)CC(C)(C)CN

- CC(C)CC(C)(C)C[NH3+]: N, 224.5

CC(C)CC(C)(C)CO

- CC(C)CC(C)(C)C[OH2+]: O, 191.8